A distorted molecule, computed positions (Å) and forces (kJ/mol/Å, ±0.9). Atoms in the order of the SMILES, hydrogens last

CC#CCOC(=O)/C=C/Cc1ccccc1:

Energy above the relaxed shape: 296.7 kJ/mol

atom x y z Fx Fy Fz
C1 4.612 2.684 3.180 -231.9 -741.3 -581.0
C2 3.117 2.579 2.870 659.6 75.8 139.4
C3 1.996 2.656 2.572 -577.0 -4.3 -68.9
C4 0.515 2.661 2.332 343.7 342.0 -270.2
O5 0.295 1.689 1.384 -169.8 -173.9 -100.1
C6 -1.029 1.580 1.012 126.6 91.1 103.5
O7 -1.885 2.301 1.418 -72.8 123.5 87.8
C8 -1.280 0.531 0.122 76.8 -365.0 -314.3
C9 -2.475 0.244 -0.416 -61.3 294.5 199.7
C10 -2.877 -0.797 -1.317 363.9 162.9 -510.1
C11 -1.748 -1.685 -1.817 65.2 -197.9 162.4
C12 -0.918 -1.482 -2.923 -504.0 700.7 4.6
C13 0.091 -2.183 -3.261 417.6 -597.9 86.1
C14 0.382 -3.439 -2.456 38.9 423.1 -406.2
C15 -0.427 -3.664 -1.433 186.3 -419.1 175.9
C16 -1.380 -2.822 -1.068 -527.3 261.6 187.2
H17 4.864 3.361 3.782 160.6 561.1 427.6
H18 4.852 1.712 3.697 4.0 79.8 -55.0
H19 5.233 2.679 2.192 -114.4 22.3 177.3
H20 -0.018 2.604 3.200 -150.2 -50.6 206.5
H21 0.309 3.674 1.824 -4.4 -119.3 100.5
H22 -0.467 -0.129 -0.265 -30.0 75.9 78.3
H23 -3.307 0.926 -0.119 57.7 -53.7 -9.4
H24 -3.631 -1.287 -0.915 -336.3 -258.8 166.5
H25 -3.268 -0.308 -2.281 13.9 -38.1 130.6
H26 -1.119 -0.452 -3.467 33.6 -207.1 65.8
H27 0.686 -1.941 -4.100 58.7 12.2 -57.6
H28 1.222 -3.975 -2.798 53.2 -95.2 10.7
H29 -0.268 -4.603 -0.855 -17.2 81.7 -27.7
H30 -2.092 -3.052 -0.198 136.0 14.1 -110.0